# Geometry and vibrations, calculated (gas phase, Å, at the energy minimum)

## CN(C)c1ccc(OS(C)(=O)=O)cc1, C9H13NO3S

27
C9H13NO3S
C 2.3456 0.3497 2.6918
N 1.6395 -0.6911 1.9743
C 2.2157 -2.0175 2.0491
C 0.9798 -0.3365 0.8075
C 0.5769 -1.3086 -0.1262
C -0.1273 -0.9629 -1.2700
C -0.4389 0.3660 -1.5019
O -1.1012 0.7629 -2.6740
S -2.6474 0.4039 -2.8346
C -3.3928 1.4316 -1.6170
O -2.9861 0.8771 -4.1272
O -2.8616 -0.9542 -2.4684
C -0.0337 1.3506 -0.6186
C 0.6768 1.0062 0.5231
H 3.1140 0.8381 2.0807
H 1.6530 1.1111 3.0459
H 2.8219 -0.0899 3.5632
H 1.4395 -2.7773 1.9804
H 2.7009 -2.1308 3.0141
H 2.9545 -2.2045 1.2609
H 0.8128 -2.3486 0.0314
H -0.4379 -1.7185 -1.9749
H -2.9983 1.1618 -0.6413
H -3.1822 2.4679 -1.8614
H -4.4603 1.2339 -1.6616
H -0.2552 2.3864 -0.8341
H 0.9921 1.7934 1.1888

Harmonic vibrations (cm^-1): 30, 50, 64, 88, 126, 166, 186, 213, 236, 252, 281, 306, 334, 370, 413, 430, 444, 482, 514, 533, 543, 571, 649, 688, 734, 765, 809, 812, 843, 888, 948, 965, 971, 988, 990, 1027, 1087, 1135, 1139, 1156, 1186, 1200, 1213, 1243, 1267, 1332, 1353, 1361, 1384, 1428, 1446, 1462, 1467, 1468, 1486, 1497, 1504, 1519, 1537, 1557, 1626, 1661, 2986, 2991, 3068, 3087, 3089, 3137, 3146, 3173, 3183, 3197, 3219, 3228, 3232
Zero-point energy: 136.0 kcal/mol
Entropy at 298.15 K (vibrations below 60 cm^-1 counted as 60): 495.2 J/(mol K)
Rotational constants (GHz): 1.881, 0.282, 0.264

## C/N=C(/CN)CC=O, C5H10N2O

18
C5H10N2O
C 1.1702 1.9885 0.7716
N 0.2143 1.5821 -0.2489
C 0.0767 0.3419 -0.4890
C -0.9226 -0.0823 -1.5315
N -1.7384 -1.1787 -1.0108
C 0.8128 -0.7778 0.2014
C 0.1444 -1.2272 1.4771
O -0.7647 -0.6472 2.0159
H 2.1956 1.7739 0.4606
H 1.0837 3.0599 0.9244
H 0.9825 1.4895 1.7239
H -0.3765 -0.4614 -2.3995
H -1.4772 0.8053 -1.8399
H -2.3520 -1.5336 -1.7302
H -2.3227 -0.8449 -0.2548
H 1.8351 -0.4882 0.4586
H 0.8763 -1.6519 -0.4485
H 0.5625 -2.1479 1.9196

Harmonic vibrations (cm^-1): 52, 73, 84, 107, 141, 241, 290, 318, 335, 423, 508, 570, 691, 740, 837, 873, 940, 984, 1004, 1057, 1091, 1096, 1153, 1180, 1211, 1276, 1310, 1346, 1414, 1421, 1430, 1452, 1496, 1504, 1525, 1660, 1727, 1782, 2939, 3016, 3025, 3042, 3074, 3085, 3094, 3136, 3507, 3599
Zero-point energy: 95.6 kcal/mol
Entropy at 298.15 K (vibrations below 60 cm^-1 counted as 60): 404.0 J/(mol K)
Rotational constants (GHz): 2.351, 1.926, 1.295